Distorted molecules, calculated positions (Å), relaxed positions (Å), forces (eV/Å, ±0.009) and work on the way back, half of force times distance (eV). Atoms in the order of the SMILES, hydrogens last

C=C[C@H]1N[C@H]1c1ccc(Cl)cc1

atom x y z x0 y0 z0 Fx Fy Fz work
C1 -0.093 0.381 -3.435 -0.203 0.397 -3.416 0.801 -6.622 0.058 -0.096
C2 0.478 0.273 -2.216 0.342 0.192 -2.217 -1.639 -4.717 -2.634 0.304
C3 0.638 -1.153 -1.840 0.570 -1.154 -1.666 2.558 2.553 6.331 0.463
N4 1.741 -1.393 -0.898 1.755 -1.328 -0.806 -8.665 18.641 0.472 0.567
C5 0.463 -1.609 -0.220 0.429 -1.452 -0.206 1.054 5.173 -2.000 0.374
C6 0.100 -0.471 0.661 0.022 -0.421 0.786 -2.071 -0.451 2.238 0.209
C7 -1.174 -0.502 1.242 -1.270 -0.451 1.310 5.942 8.050 3.673 0.045
C8 -1.711 0.591 2.109 -1.688 0.497 2.234 -2.384 -4.153 0.870 0.222
C9 -0.786 1.284 2.766 -0.797 1.482 2.638 1.685 5.752 -0.055 0.564
Cl10 -1.305 2.693 3.882 -1.305 2.666 3.797 0.240 -1.591 -0.592 0.047
C11 0.436 1.615 2.099 0.496 1.528 2.135 1.761 -2.653 0.616 0.179
C12 0.887 0.589 1.137 0.900 0.574 1.208 -6.447 1.242 3.702 0.080
H13 -0.468 -0.651 -4.189 -0.497 -0.430 -4.048 1.526 3.621 2.506 0.555
H14 -0.457 1.266 -3.521 -0.372 1.395 -3.794 -2.492 5.459 -2.218 0.549
H15 0.479 1.015 -1.488 0.634 1.028 -1.594 0.457 1.288 0.877 -0.003
H16 0.330 -1.980 -2.275 0.319 -1.970 -2.333 -1.467 -3.033 -3.251 0.087
H17 2.033 -2.121 -0.867 2.161 -2.244 -0.954 9.128 -20.086 -0.609 1.846
H18 0.090 -2.560 0.012 0.075 -2.451 0.017 -0.330 -1.232 -0.029 -0.065
H19 -1.943 -0.906 1.001 -1.959 -1.223 0.992 -8.285 -6.455 -3.789 1.106
H20 -2.843 0.555 2.587 -2.688 0.475 2.640 3.020 -0.069 -1.704 0.192
H21 1.171 2.396 2.586 1.175 2.299 2.470 -1.607 -1.702 -1.411 0.161
H22 1.738 0.713 0.765 1.903 0.590 0.808 7.216 0.987 -3.050 0.469

Sum of the work: 7.855 eV. Energy above the relaxed shape: 8.111 eV

O=C(O)c1cc(S)no1

atom x y z x0 y0 z0 Fx Fy Fz work
O1 -1.550 -2.104 0.894 -1.552 -2.109 0.870 0.205 0.024 -1.232 0.015
C2 -0.985 -1.706 -0.108 -0.965 -1.706 -0.100 0.420 0.220 1.386 0.010
O3 -0.915 -2.321 -1.291 -0.912 -2.341 -1.276 -0.483 -0.318 0.515 0.006
C4 -0.189 -0.459 -0.063 -0.218 -0.435 -0.109 -0.492 -0.914 -2.537 0.055
C5 -0.031 0.440 0.885 -0.049 0.471 0.884 0.797 1.398 0.618 0.014
C6 0.774 1.454 0.268 0.758 1.465 0.271 -0.295 -0.133 -0.012 0.002
S7 1.314 2.937 1.023 1.342 2.928 1.021 0.484 0.028 -0.899 0.008
N8 1.024 1.162 -0.988 1.041 1.167 -0.977 -0.035 0.082 0.129 0.001
O9 0.394 -0.052 -1.232 0.417 -0.051 -1.226 0.071 -0.184 0.685 0.003
H10 -1.413 -3.141 -1.151 -1.427 -3.151 -1.173 0.051 0.025 -0.291 0.003
H11 -0.412 0.420 1.864 -0.439 0.429 1.884 -0.289 -0.061 0.882 0.012
H12 2.010 3.326 -0.098 2.004 3.333 -0.070 -0.434 -0.164 0.753 0.011

Sum of the work: 0.138 eV. Energy above the relaxed shape: 0.136 eV

Fc1ccc([C@H]2N[C@H]2Br)cc1

atom x y z x0 y0 z0 Fx Fy Fz work
F1 3.390 1.780 1.085 3.390 1.780 1.085 0.052 0.258 0.072 0.000
C2 2.236 1.246 0.650 2.236 1.246 0.650 1.240 0.868 0.532 0.000
C3 2.193 -0.105 0.357 2.193 -0.105 0.357 5.995 4.222 2.579 0.000
C4 1.019 -0.335 -0.024 0.999 -0.650 -0.096 -1.790 -14.813 -3.584 2.480
C5 -0.130 0.150 -0.251 -0.130 0.150 -0.251 -4.640 5.091 -0.228 0.000
C6 -1.425 -0.412 -0.710 -1.425 -0.412 -0.710 0.312 -0.503 -0.033 0.000
N7 -1.453 -1.832 -1.096 -1.453 -1.832 -1.096 -0.055 0.065 0.054 0.000
C8 -2.199 -1.416 0.062 -2.199 -1.416 0.062 0.082 -0.035 0.004 0.000
Br9 -1.611 -2.056 1.762 -1.611 -2.056 1.762 0.013 0.016 -0.008 0.000
C10 -0.052 1.508 0.052 -0.052 1.508 0.052 -1.107 1.260 -0.073 0.000
C11 1.134 2.070 0.506 1.134 2.070 0.506 -0.036 0.116 0.018 0.000
H12 3.080 -0.707 0.482 3.080 -0.707 0.482 -0.400 -0.331 -0.183 0.000
H13 0.934 -1.701 -0.336 0.934 -1.701 -0.336 0.183 3.526 0.788 0.000
H14 -2.036 0.273 -1.287 -2.036 0.273 -1.287 0.125 0.043 0.036 0.000
H15 -2.066 -2.008 -1.882 -2.066 -2.008 -1.882 0.015 -0.005 -0.016 0.000
H16 -3.278 -1.394 0.026 -3.278 -1.394 0.026 0.010 0.024 -0.001 0.000
H17 -0.925 2.137 -0.069 -0.925 2.137 -0.069 -0.002 0.214 0.045 0.000
H18 1.214 3.119 0.744 1.214 3.119 0.744 0.002 -0.015 -0.003 0.000

Sum of the work: 2.480 eV. Energy above the relaxed shape: 2.890 eV

C=CCCC(O)(O)S(C)(=O)=O

atom x y z x0 y0 z0 Fx Fy Fz work
C1 -3.266 0.272 0.289 -3.220 0.310 0.261 1.137 0.320 -2.136 0.062
C2 -2.404 -0.746 0.313 -2.373 -0.722 0.275 0.127 2.237 -4.209 0.109
C3 -1.522 -1.091 -0.897 -1.500 -1.118 -0.877 0.038 -1.157 1.894 0.035
C4 -0.015 -1.039 -0.579 0.001 -1.025 -0.581 -0.746 1.278 0.524 0.002
C5 0.465 0.391 -0.369 0.466 0.403 -0.367 0.622 0.044 -0.098 0.000
O6 0.153 1.136 -1.484 0.117 1.156 -1.475 -0.301 0.612 -0.470 0.009
O7 0.008 0.977 0.815 0.036 0.972 0.835 2.449 0.010 0.028 0.035
S8 2.336 0.515 -0.315 2.308 0.510 -0.258 -2.440 -1.060 3.278 0.130
C9 2.671 0.227 1.430 2.695 0.249 1.443 0.745 1.418 -0.326 0.022
O10 2.597 1.869 -0.589 2.610 1.878 -0.588 0.761 1.868 -0.739 0.013
O11 2.864 -0.556 -1.056 2.881 -0.557 -1.023 1.005 -1.149 -1.244 -0.011
H12 -3.323 0.925 -0.623 -3.321 0.932 -0.618 -0.114 -0.736 1.051 0.000
H13 -3.836 0.511 1.122 -3.834 0.547 1.117 -1.084 0.461 1.291 0.004
H14 -2.286 -1.311 1.128 -2.292 -1.325 1.175 0.358 -2.167 3.096 0.087
H15 -1.754 -0.505 -1.751 -1.734 -0.505 -1.746 -0.222 0.604 -0.612 -0.004
H16 -1.711 -2.143 -1.135 -1.716 -2.155 -1.140 -0.144 0.123 -0.143 0.000
H17 0.234 -1.610 0.306 0.252 -1.605 0.308 -0.031 -0.210 0.179 -0.001
H18 0.513 -1.421 -1.404 0.564 -1.437 -1.416 0.757 -0.621 -0.998 0.030
H19 0.617 1.995 -1.429 0.628 1.978 -1.434 -0.205 -0.560 0.074 0.003
H20 -0.917 0.958 0.792 -0.929 0.930 0.841 -2.257 -0.059 -0.028 0.014
H21 3.757 0.261 1.519 3.782 0.272 1.489 0.013 -0.097 -0.082 0.001
H22 2.263 1.051 2.034 2.254 1.040 2.036 -0.047 -0.443 -0.419 0.002
H23 2.320 -0.725 1.746 2.327 -0.728 1.743 -0.419 -0.718 0.088 -0.001

Sum of the work: 0.543 eV. Energy above the relaxed shape: 0.531 eV